## Calculated heats of reaction (gas phase, 298.15 K, from a machine-learned potential, ±0.6 kcal/mol)

| reaction | type | ΔH (kcal/mol) |
| --- | --- | --- |
| FC1CC1OC(F)(F)F + [H][H] (hydrogen) = CC(CF)OC(F)(F)F | opening of the three-membered ring with hydrogen | -42.0 |
| FC1CC1OC(F)(F)F + ClCl (chlorine) = FC1CC1(Cl)OC(F)(F)F + Cl (hydrogen chloride) | chlorination of a saturated carbon | -24.2 |
| CC(=NO)C(N)=O + ClCl (chlorine) = NC(=O)C(CCl)=NO + Cl (hydrogen chloride) | chlorination of a saturated carbon | -23.8 |
| CC(=NO)C(N)=O + O (water) = CC(=NO)C(=O)O + N (ammonia) | hydrolysis of the C(=O)-N bond | 4.1 |
| COC(=O)C=S + C (methane) = CC=S + COC=O (methyl formate) | exchange of groups with methane | 1.8 |
| COC(=O)C=S + O (water) = CO (methanol) + O=C(O)C=S | hydrolysis of the C(=O)-O bond | 4.1 |
| CC(=O)NC1CCCC1OC(C)=O + O (water) = CC(=O)O (acetic acid) + CC(=O)OC1CCCC1N | hydrolysis of the C(=O)-N bond | 5.2 |
| CC(=O)NC1CCCC1OC(C)=O + C (methane) = CC (ethane) + CC(=O)NC1CCCC1OC=O | exchange of groups with methane | 10.1 |